Bond dissociation enthalpy by substituent, calculated (gas phase, 298.15 K, machine-learned potential, ±2 kJ/mol)

substituent,molecule,product,bond dissociation enthalpy (kJ/mol)
mercapto,CC(C)COc1cccc(S)c1,CC(C)COc1[c]c(S)ccc1 + [H],474
ethynyl,C#Cc1cccc(OCC(C)C)c1,C#Cc1[c]c(OCC(C)C)ccc1 + [H],477
isopropyl,CC(C)COc1cccc(C(C)C)c1,CC(C)COc1[c]c(C(C)C)ccc1 + [H],468
methoxycarbonyl,COC(=O)c1cccc(OCC(C)C)c1,COC(=O)c1[c]c(OCC(C)C)ccc1 + [H],476
acetoxy,CC(=O)Oc1cccc(OCC(C)C)c1,CC(=O)Oc1[c]c(OCC(C)C)ccc1 + [H],471
acetyl,CC(=O)c1cccc(OCC(C)C)c1,CC(=O)c1[c]c(OCC(C)C)ccc1 + [H],471
methyl,Cc1cccc(OCC(C)C)c1,Cc1[c]c(OCC(C)C)ccc1 + [H],471
vinyl,C=Cc1cccc(OCC(C)C)c1,C=Cc1[c]c(OCC(C)C)ccc1 + [H],469
carbamoyl,CC(C)COc1cccc(C(N)=O)c1,CC(C)COc1[c]c(C(N)=O)ccc1 + [H],468
nitro,CC(C)COc1cccc([N+](=O)[O-])c1,CC(C)COc1[c]c([N+](=O)[O-])ccc1 + [H],483
methoxy,COc1cccc(OCC(C)C)c1,COc1[c]c(OCC(C)C)ccc1 + [H],475
methylsulfonyl,CC(C)COc1cccc(S(C)(=O)=O)c1,CC(C)COc1[c]c(S(C)(=O)=O)ccc1 + [H],479
H,CC(C)COc1ccccc1,CC(C)COc1[c]cccc1 + [H],471
dimethylamino,CC(C)COc1cccc(N(C)C)c1,CC(C)COc1[c]c(N(C)C)ccc1 + [H],466
tert-butyl,CC(C)COc1cccc(C(C)(C)C)c1,CC(C)COc1[c]c(C(C)(C)C)ccc1 + [H],466
aminomethyl,CC(C)COc1cccc(CN)c1,CC(C)COc1[c]c(CN)ccc1 + [H],473
chloro,CC(C)COc1cccc(Cl)c1,CC(C)COc1[c]c(Cl)ccc1 + [H],479
cyclopropyl,CC(C)COc1cccc(C2CC2)c1,CC(C)COc1[c]c(C2CC2)ccc1 + [H],476
trifluoromethyl,CC(C)COc1cccc(C(F)(F)F)c1,CC(C)COc1[c]c(C(F)(F)F)ccc1 + [H],477
benzyl,CC(C)COc1cccc(Cc2ccccc2)c1,CC(C)COc1[c]c(Cc2ccccc2)ccc1 + [H],471
carboxy,CC(C)COc1cccc(C(=O)O)c1,CC(C)COc1[c]c(C(=O)O)ccc1 + [H],477
phenyl,CC(C)COc1cccc(-c2ccccc2)c1,CC(C)COc1[c]c(-c2ccccc2)ccc1 + [H],471
cyano,CC(C)COc1cccc(C#N)c1,CC(C)COc1[c]c(C#N)ccc1 + [H],479
fluoro,CC(C)COc1cccc(F)c1,CC(C)COc1[c]c(F)ccc1 + [H],483
amino,CC(C)COc1cccc(N)c1,CC(C)COc1[c]c(N)ccc1 + [H],475
acetamido,CC(=O)Nc1cccc(OCC(C)C)c1,CC(=O)Nc1[c]c(OCC(C)C)ccc1 + [H],469
methylthio,CSc1cccc(OCC(C)C)c1,CSc1[c]c(OCC(C)C)ccc1 + [H],470
formyl,CC(C)COc1cccc(C=O)c1,CC(C)COc1[c]c(C=O)ccc1 + [H],478
bromo,CC(C)COc1cccc(Br)c1,CC(C)COc1[c]c(Br)ccc1 + [H],477
hydroxymethyl,CC(C)COc1cccc(CO)c1,CC(C)COc1[c]c(CO)ccc1 + [H],474
ethyl,CCc1cccc(OCC(C)C)c1,CCc1[c]c(OCC(C)C)ccc1 + [H],471
hydroxy,CC(C)COc1cccc(O)c1,CC(C)COc1[c]c(O)ccc1 + [H],477

substituent,molecule,product,bond dissociation enthalpy (kJ/mol)
tert-butyl,CC(C)(C)c1ccc(-c2ccc(Cl)cc2)s1,CC(C)(C)c1[c]cc(-c2ccc(Cl)cc2)s1 + [H],480
nitro,O=[N+]([O-])c1ccc(-c2ccc(Cl)cc2)s1,O=[N+]([O-])c1[c]cc(-c2ccc(Cl)cc2)s1 + [H],495
trimethylsilyl,C[Si](C)(C)c1ccc(-c2ccc(Cl)cc2)s1,C[Si](C)(C)c1[c]cc(-c2ccc(Cl)cc2)s1 + [H],477
H,Clc1ccc(-c2cccs2)cc1,Clc1ccc(-c2c[c]cs2)cc1 + [H],482
fluoro,Fc1ccc(-c2ccc(Cl)cc2)s1,Fc1[c]cc(-c2ccc(Cl)cc2)s1 + [H],492
mercapto,Sc1ccc(-c2ccc(Cl)cc2)s1,Sc1[c]cc(-c2ccc(Cl)cc2)s1 + [H],486
acetoxy,CC(=O)Oc1ccc(-c2ccc(Cl)cc2)s1,CC(=O)Oc1[c]cc(-c2ccc(Cl)cc2)s1 + [H],486
dimethylamino,CN(C)c1ccc(-c2ccc(Cl)cc2)s1,CN(C)c1[c]cc(-c2ccc(Cl)cc2)s1 + [H],484

substituent,molecule,product,bond dissociation enthalpy (kJ/mol)
phenyl,CC(=O)OC(C)CCc1ccccc1,[CH2]C(C)OC(C)=O + [CH2]c1ccccc1,332
hydroxy,CC(=O)OC(C)CCO,[CH2]C(C)OC(C)=O + [CH2]O,379
methylsulfonyl,CC(=O)OC(C)CCS(C)(=O)=O,[CH2]C(C)OC(C)=O + [CH2]S(C)(=O)=O,396
amino,CC(=O)OC(C)CCN,[CH2]C(C)OC(C)=O + [CH2]N,355
acetyl,CC(=O)CCC(C)OC(C)=O,[CH2]C(C)=O + [CH2]C(C)OC(C)=O,364
H,CCC(C)OC(C)=O,[CH3] + [CH2]C(C)OC(C)=O,380
cyano,CC(=O)OC(C)CCC#N,[CH2]C(C)OC(C)=O + [CH2]C#N,355
acetoxy,CC(=O)OCCC(C)OC(C)=O,[CH2]OC(C)=O + [CH2]C(C)OC(C)=O,386
fluoro,CC(=O)OC(C)CCF,[CH2]C(C)OC(C)=O + [CH2]F,390
trifluoromethyl,CC(=O)OC(C)CCC(F)(F)F,[CH2]C(C)OC(C)=O + [CH2]C(F)(F)F,395
methylthio,CSCCC(C)OC(C)=O,[CH2]SC + [CH2]C(C)OC(C)=O,347
hydroxymethyl,CC(=O)OC(C)CCCO,[CH2]C(C)OC(C)=O + [CH2]CO,379
methoxy,COCCC(C)OC(C)=O,[CH2]OC + [CH2]C(C)OC(C)=O,369
dimethylamino,CC(=O)OC(C)CCN(C)C,[CH2]C(C)OC(C)=O + [CH2]N(C)C,345
tert-butyl,CC(=O)OC(C)CCC(C)(C)C,[CH2]C(C)OC(C)=O + [CH2]C(C)(C)C,378
ethynyl,C#CCCC(C)OC(C)=O,C#C[CH2] + [CH2]C(C)OC(C)=O,335
formyl,CC(=O)OC(C)CCC=O,[CH2]C(C)OC(C)=O + [CH2]C=O,354
vinyl,C=CCCC(C)OC(C)=O,[CH2]C=C + [CH2]C(C)OC(C)=O,319
isopropyl,CC(=O)OC(C)CCC(C)C,[CH2]C(C)OC(C)=O + [CH2]C(C)C,377
nitro,CC(=O)OC(C)CC[N+](=O)[O-],[CH2]C(C)OC(C)=O + [CH2][N+](=O)[O-],386
mercapto,CC(=O)OC(C)CCS,[CH2]C(C)OC(C)=O + [CH2]S,358
cyclopropyl,CC(=O)OC(C)CCC1CC1,[CH2]C(C)OC(C)=O + [CH2]C1CC1,368
methoxycarbonyl,COC(=O)CCC(C)OC(C)=O,[CH2]C(=O)OC + [CH2]C(C)OC(C)=O,369
carboxy,CC(=O)OC(C)CCC(=O)O,[CH2]C(C)OC(C)=O + [CH2]C(=O)O,367
benzyl,CC(=O)OC(C)CCCc1ccccc1,[CH2]C(C)OC(C)=O + [CH2]Cc1ccccc1,383
aminomethyl,CC(=O)OC(C)CCCN,[CH2]C(C)OC(C)=O + [CH2]CN,378
bromo,CC(=O)OC(C)CCBr,[CH2]C(C)OC(C)=O + [CH2]Br,382
ethyl,CCCCC(C)OC(C)=O,[CH2]CC + [CH2]C(C)OC(C)=O,378
acetamido,CC(=O)NCCC(C)OC(C)=O,[CH2]NC(C)=O + [CH2]C(C)OC(C)=O,368
chloro,CC(=O)OC(C)CCCl,[CH2]C(C)OC(C)=O + [CH2]Cl,376
carbamoyl,CC(=O)OC(C)CCC(N)=O,[CH2]C(C)OC(C)=O + [CH2]C(N)=O,376
methyl,CCCC(C)OC(C)=O,[CH2]C + [CH2]C(C)OC(C)=O,376